Tautomeric equilibria, computed (gas phase, 298.15 K, from a machine-learned potential, ±3 kJ/mol)

tautomer A: tautomer B; ΔH (A to B) (kJ/mol); ΔG (A to B) (kJ/mol); B at equilibrium (%)
CC(=O)Oc1cccc(CCC(C)(C)C)c1: C=C(O)Oc1cccc(CCC(C)(C)C)c1; 101.9; 104.0; <1